Electron affinities of radicals (computed, isolated molecules, 298.15 K, from a machine-learned potential, ±0.03 eV)

radical,anion,electron affinity (eV)
[CH2]C(=O)N(C)Cc1ccc(N)cc1,[CH2-]C(=O)N(C)Cc1ccc(N)cc1,1.706
CC(=O)N(C)Cc1ccc([NH])cc1,CC(=O)N(C)Cc1ccc([NH-])cc1,1.890
[C]#CCC(OC)(OC)C(F)F,[C-]#CCC(OC)(OC)C(F)F,3.315
Cc1c(Cl)oc([N]O)c1N(OCO)C(=O)C(F)F,Cc1c(Cl)oc([N-]O)c1N(OCO)C(=O)C(F)F,2.590
Cc1c(Cl)oc(N[O])c1N(OCO)C(=O)C(F)F,Cc1c(Cl)oc(N[O-])c1N(OCO)C(=O)C(F)F,2.589
Cc1c(Cl)oc(NO)c1N(OCO)C(=O)[C](F)F,Cc1c(Cl)oc(NO)c1N(OCO)C(=O)[C-](F)F,2.313